## Calculated dissociation curves (isolated molecules, molecules kept rigid in the shapes that they have in contact, zero with the same shapes far apart, machine-learned potential, ±0.1 kcal/mol)

### SCS and CCl (chloromethane), S···Cl

distance (Å): interaction energy (kcal/mol)
3.46: -1.7
3.66: -3.0
3.86: -3.3
4.06: -3.1
4.26: -2.7
4.56: -2.1
4.86: -1.5
5.36: -0.8
5.86: -0.4
6.86: -0.1
7.86: 0.0
9.86: 0.0

### CP(C)/C=C/S and O (water), P···H

2.10: -2.9
2.30: -5.1
2.50: -5.6
2.70: -5.3
2.90: -4.7
3.20: -3.6
3.50: -2.7
4.00: -1.6
4.50: -0.9
5.50: -0.4
6.50: -0.1
8.50: 0.0

### FC(F)F (fluoroform) and C1CCCC1 (cyclopentane), C···C

3.25: -0.5
3.45: -1.6
3.65: -1.8
3.85: -1.7
4.05: -1.4
4.35: -1.0
4.65: -0.7
5.15: -0.4
5.65: -0.2
6.65: -0.1
7.65: 0.0
9.65: 0.0